# Bonds broken and formed, calculated (gas phase, 298.15 K, bond dissociation enthalpies in kJ/mol, machine-learned potential, ±2 kJ/mol)

O=Cc1ccc2cc(S)oc2c1 + OO -> O + O=C(O)c1ccc2cc(S)oc2c1: ΔH -364.2 kJ/mol
  broken: H-C in O=Cc1ccc2cc(S)oc2c1 380.8, O-O in OO 209.5
  formed: H-O in O 496.4, C-O in O=C(O)c1ccc2cc(S)oc2c1 458.1